Distorted molecules: calculated positions (Å), relaxed positions (Å), forces (eV/Å, ±0.009) and work on the way back, half of force times distance (eV); atoms in the order of the SMILES, hydrogens last

## C[S@@](=O)/C=C(/O)CCc1ccccc1

atom x y z x0 y0 z0 Fx Fy Fz work
C1 0.965 -0.283 -2.325 0.975 -0.264 -2.394 0.798 1.821 -1.466 0.072
S2 2.279 0.037 -1.072 2.204 0.042 -1.122 -4.717 0.242 0.757 0.159
O3 3.444 0.351 -1.798 3.462 0.366 -1.838 3.830 0.559 -2.121 0.081
C4 1.517 1.574 -0.624 1.512 1.558 -0.557 -0.760 1.263 3.638 0.114
C5 1.163 1.782 0.739 1.153 1.759 0.718 0.866 -0.854 -4.530 0.053
O6 0.645 2.942 1.129 0.643 2.943 1.152 -0.523 0.880 0.928 0.012
C7 1.171 0.763 1.793 1.195 0.762 1.827 2.982 -0.955 0.723 0.049
C8 -0.164 0.274 2.195 -0.213 0.283 2.219 -1.991 1.024 1.965 0.077
C9 -0.876 -0.480 1.152 -0.896 -0.476 1.114 -1.634 1.894 -0.906 0.037
C10 -0.529 -1.754 0.891 -0.507 -1.782 0.810 -1.609 -1.458 -3.021 0.125
C11 -1.164 -2.436 -0.197 -1.122 -2.489 -0.215 0.652 -0.970 0.349 0.036
C12 -2.193 -1.858 -0.960 -2.139 -1.896 -0.958 1.529 -1.507 -0.024 0.070
C13 -2.488 -0.548 -0.726 -2.528 -0.592 -0.671 0.779 0.171 2.115 0.039
C14 -1.874 0.126 0.342 -1.907 0.111 0.357 0.045 0.318 -0.026 -0.003
H15 0.914 0.549 -3.116 0.985 0.576 -3.087 0.424 -0.837 1.384 0.024
H16 1.215 -1.147 -2.870 1.272 -1.175 -2.906 0.582 -1.317 -0.557 0.045
H17 -0.013 -0.411 -1.959 -0.003 -0.389 -1.930 -1.051 -0.073 1.041 0.009
H18 1.420 2.477 -1.292 1.456 2.348 -1.300 0.320 -1.376 0.302 0.093
H19 0.599 3.577 0.412 0.616 3.564 0.419 0.104 -0.105 -0.154 0.001
H20 1.636 1.245 2.709 1.662 1.241 2.688 -0.214 -0.659 -0.992 0.009
H21 1.800 -0.152 1.448 1.805 -0.088 1.531 -0.793 1.728 0.661 0.081
H22 -0.063 -0.369 3.095 -0.121 -0.354 3.099 0.006 0.432 -0.445 0.002
H23 -0.768 1.185 2.508 -0.817 1.145 2.504 0.493 -1.136 -0.260 0.011
H24 0.249 -2.190 1.414 0.283 -2.250 1.386 1.325 -1.063 0.939 0.041
H25 -0.806 -3.459 -0.461 -0.813 -3.501 -0.432 -0.451 0.905 0.377 -0.012
H26 -2.648 -2.426 -1.779 -2.623 -2.446 -1.753 0.151 0.285 0.432 0.005
H27 -3.269 -0.134 -1.254 -3.316 -0.123 -1.246 -1.388 1.270 -1.056 0.035
H28 -2.179 1.162 0.549 -2.216 1.125 0.581 0.243 -0.479 -0.050 0.004

Sum of the work: 1.268 eV. Energy above the relaxed shape: 1.271 eV

## CC(=O)OC=C=CC1CCC1

atom x y z x0 y0 z0 Fx Fy Fz work
C1 3.186 0.889 -2.960 3.230 0.817 -2.896 2.944 -2.116 4.058 0.271
C2 1.762 0.703 -3.051 1.750 0.619 -3.015 1.236 1.080 7.390 0.080
O3 1.251 0.343 -3.961 1.156 0.327 -4.017 -4.694 -3.417 -11.537 0.573
O4 1.002 0.737 -1.959 1.154 0.808 -1.809 3.478 1.796 5.317 0.727
C5 -0.312 0.559 -1.756 -0.227 0.633 -1.768 3.744 1.056 3.744 0.176
C6 -0.909 0.746 -0.644 -0.870 0.833 -0.650 -1.075 1.399 2.913 0.031
C7 -1.481 1.027 0.524 -1.542 0.998 0.461 2.101 -7.198 -2.036 0.104
C8 -1.691 -0.205 1.478 -1.767 -0.081 1.473 0.560 4.701 -0.919 0.272
C9 -1.174 -1.558 1.286 -1.148 -1.475 1.261 3.021 0.334 -5.965 0.128
C10 -0.870 -1.556 2.681 -0.878 -1.535 2.779 2.894 -4.638 2.382 0.056
C11 -0.863 -0.173 2.769 -0.994 0.004 2.817 -5.415 6.812 3.437 1.040
H12 3.687 -0.064 -2.375 3.644 0.041 -2.253 -1.717 1.898 -0.872 0.083
H13 3.529 1.692 -2.254 3.439 1.777 -2.431 -0.088 -0.267 -1.596 0.134
H14 3.573 0.609 -3.912 3.678 0.762 -3.880 0.630 1.334 -0.844 0.122
H15 -0.708 0.449 -2.582 -0.681 0.337 -2.700 -4.824 -1.650 -7.714 0.482
H16 -1.873 1.897 0.747 -1.946 1.981 0.687 -1.697 4.244 1.189 0.205
H17 -2.696 -0.207 1.747 -2.836 -0.168 1.679 -1.896 -0.106 0.479 0.114
H18 -0.247 -1.453 0.552 -0.220 -1.395 0.695 -1.037 -0.083 1.804 0.113
H19 -1.713 -2.200 0.655 -1.774 -2.244 0.815 -1.378 -1.528 0.168 0.089
H20 0.027 -1.937 3.062 0.059 -1.977 3.110 1.980 -1.097 -0.244 0.048
H21 -1.472 -2.134 3.265 -1.701 -2.007 3.312 -2.720 -0.871 1.594 0.294
H22 -1.597 0.469 3.733 -1.494 0.466 3.665 2.274 -2.078 -2.456 0.204
H23 0.005 0.402 2.747 -0.025 0.478 2.665 1.675 0.394 -0.292 0.002

Sum of the work: 5.348 eV. Energy above the relaxed shape: 5.463 eV